## Calculated proton affinities (gas phase, 298.15 K, ±0.4 kcal/mol)

### CS(=O)CCC=O

ion formed: atom, proton affinity (kcal/mol)
- CS(=[OH+])CCC=O: O, 217.3

### CS(=O)CCCC(=O)O

- CS(=[OH+])CCCC(=O)O: O, 221.1

### CS(=O)CCCN

- CS(=O)CCC[NH3+]: N, 235.4

### CS(=O)CCCO

- CS(=[OH+])CCCO: O, 222.0